Conformers of c1cc2c3c(ccc2nn1)CCCC3 (calculated, gas phase, atoms numbered as in the SMILES, hydrogens last, machine-learned potential, ±0.4 kJ/mol)

conformer,shape,energy above the lowest (kJ/mol)
1,differs in other angles,0.00
2,differs in other angles,14.91